# Conformers (calculated, isolated molecules, atoms numbered as in the SMILES, hydrogens last, from a machine-learned potential, ±0.1 kcal/mol)

## CC(=O)Nc1cnc(C(C)C)nc1

conformer,shape,ΔE (kcal/mol)
1,C1-C2-N4-C5 178°; C2-N4-C5-C6 1°; N7-C8-C9-C10 61°,0.00
2,C1-C2-N4-C5 1°; C2-N4-C5-C6 -54°; N7-C8-C9-C10 120°,2.60
3,C1-C2-N4-C5 -3°; C2-N4-C5-C6 -130°; N7-C8-C9-C10 56°,2.61
4,C1-C2-N4-C5 0°; C2-N4-C5-C6 0°; N7-C8-C9-C10 62°,4.00

## CC(=O)Nc1cnc(C)nc1

conformer,shape,ΔE (kcal/mol)
1,C1-C2-N4-C5 177°; C2-N4-C5-C6 -178°,0.00
2,C1-C2-N4-C5 1°; C2-N4-C5-C6 -1°,3.94

## CC(=O)Nc1cnc(CN)nc1

conformer,shape,ΔE (kcal/mol)
1,C1-C2-N4-C5 178°; C2-N4-C5-C6 2°; N7-C8-C9-N10 -30°; C8-C9-N10-H20 -65°,0.00
2,C1-C2-N4-C5 177°; C2-N4-C5-C6 2°; N7-C8-C9-N10 145°; C8-C9-N10-H20 50°,0.15
3,C1-C2-N4-C5 -178°; C2-N4-C5-C6 179°; N7-C8-C9-N10 33°; C8-C9-N10-H20 -49°,0.79
4,C1-C2-N4-C5 0°; C2-N4-C5-C6 0°; N7-C8-C9-N10 146°; C8-C9-N10-H20 -64°,4.18
5,C1-C2-N4-C5 -1°; C2-N4-C5-C6 179°; N7-C8-C9-N10 147°; C8-C9-N10-H20 51°,4.19

## CC(=O)Nc1cnc(F)nc1

conformer,shape,ΔE (kcal/mol)
1,C1-C2-N4-C5 -178°; C2-N4-C5-C6 -179°,0.00
2,C1-C2-N4-C5 -1°; C2-N4-C5-C6 -179°,4.59

## CC(=O)Nc1cnc(N(C)C)nc1

conformer,shape,ΔE (kcal/mol)
1,C1-C2-N4-C5 -177°; C2-N4-C5-C6 -7°; N7-C8-N9-C10 14°,0.00
2,C1-C2-N4-C5 -1°; C2-N4-C5-C6 94°; N7-C8-N9-C10 -168°,0.99

## CC(=O)Nc1cnc(S)nc1

conformer,shape,ΔE (kcal/mol)
1,C1-C2-N4-C5 -178°; C2-N4-C5-C6 179°; N7-C8-S9-H17 -180°,0.00
2,C1-C2-N4-C5 178°; C2-N4-C5-C6 -179°; N7-C8-S9-H17 0°,0.15
3,C1-C2-N4-C5 2°; C2-N4-C5-C6 179°; N7-C8-S9-H17 1°,4.35
4,C1-C2-N4-C5 -1°; C2-N4-C5-C6 1°; N7-C8-S9-H17 0°,4.36